Reaction enthalpies from bond strengths (calculated, gas phase, 298.15 K, bond dissociation enthalpies in kJ/mol, machine-learned potential, ±2 kJ/mol):

Fc1ccc(C2CC2)cc1 + N -> NC1CC1c1ccc(F)cc1 + [H][H]: ΔH 71 kJ/mol
  broken: C-H in Fc1ccc(C2CC2)cc1 453, N-H in N 449
  formed: C-N in NC1CC1c1ccc(F)cc1 396, H-H in [H][H] 435